Computed conformers (isolated molecules, atoms numbered as in the SMILES, hydrogens last, from a machine-learned potential, ±0.4 kJ/mol):

C=C[C@H](N/C=C\c1cccs1)C(C)=O:

conformer	shape	relative energy (kJ/mol)
1	C1-C2-C3-N4 -123°; C2-C3-N4-C5 73°; C3-N4-C5-C6 159°; C5-C6-C7-C8 23°; C2-C3-C12-C13 -52°	0.0
2	C1-C2-C3-N4 -124°; C2-C3-N4-C5 54°; C3-N4-C5-C6 -161°; C5-C6-C7-C8 -25°; C2-C3-C12-C13 -77°	1.2
3	C1-C2-C3-N4 -3°; C2-C3-N4-C5 172°; C3-N4-C5-C6 151°; C5-C6-C7-C8 30°; C2-C3-C12-C13 92°	3.1
4	C1-C2-C3-N4 13°; C2-C3-N4-C5 174°; C3-N4-C5-C6 -168°; C5-C6-C7-C8 170°; C2-C3-C12-C13 86°	3.3
5	C1-C2-C3-N4 13°; C2-C3-N4-C5 172°; C3-N4-C5-C6 -157°; C5-C6-C7-C8 -28°; C2-C3-C12-C13 86°	6.0

O=C(O)C/C(CO)=N/O:

conformer	shape	relative energy (kJ/mol)
1	O1-C2-O3-H10 1°; O1-C2-C4-C5 28°; C2-C4-C5-C6 -69°; C4-C5-C6-O7 -2°; C5-C6-O7-H15 69°; hydrogen bond O7-H···O1 2.02 Å	0.0
2	O1-C2-O3-H10 0°; O1-C2-C4-C5 -3°; C2-C4-C5-C6 63°; C4-C5-C6-O7 115°; C5-C6-O7-H15 62°; hydrogen bond O7-H···O9 2.12 Å	8.0
3	O1-C2-O3-H10 1°; O1-C2-C4-C5 -139°; C2-C4-C5-C6 -79°; C4-C5-C6-O7 -7°; C5-C6-O7-H15 72°	9.5
4	O1-C2-O3-H10 0°; O1-C2-C4-C5 -7°; C2-C4-C5-C6 60°; C4-C5-C6-O7 -100°; C5-C6-O7-H15 57°; hydrogen bond O7-H···O1 2.01 Å	11.1

O=C(O)C/C(CO)=N\O:

conformer	shape	relative energy (kJ/mol)
1	O1-C2-O3-H10 1°; O1-C2-C4-C5 24°; C2-C4-C5-C6 -95°; C4-C5-C6-O7 45°; C5-C6-O7-H15 44°; hydrogen bond O7-H···O1 2.18 Å	0.0
2	O1-C2-O3-H10 0°; O1-C2-C4-C5 -64°; C2-C4-C5-C6 49°; C4-C5-C6-O7 42°; C5-C6-O7-H15 -79°; hydrogen bond O7-H···O1 2.06 Å	5.2
3	O1-C2-O3-H10 1°; O1-C2-C4-C5 -150°; C2-C4-C5-C6 -109°; C4-C5-C6-O7 49°; C5-C6-O7-H15 50°	6.6
4	O1-C2-O3-H10 0°; O1-C2-C4-C5 -9°; C2-C4-C5-C6 58°; C4-C5-C6-O7 -92°; C5-C6-O7-H15 55°; hydrogen bond O7-H···O1 1.92 Å	9.9

O=C(O[C@H]1NCC[C@H]2CCC[C@@H]21)c1cccnn1:

conformer	shape	relative energy (kJ/mol)
1	O1-C2-O3-C4 7°; C2-O3-C4-N5 90°; O1-C2-C13-C14 5°; O3 on C4 equatorial; C9 on C8 equatorial; C11 on C12 equatorial	0.0
2	O1-C2-O3-C4 -1°; C2-O3-C4-N5 142°; O1-C2-C13-C14 -4°; O3 on C4 equatorial; C9 on C8 equatorial; C11 on C12 equatorial	1.4
3	O1-C2-O3-C4 -2°; C2-O3-C4-N5 69°; O1-C2-C13-C14 1°	2.7
4	O1-C2-O3-C4 -1°; C2-O3-C4-N5 148°; O1-C2-C13-C14 179°; O3 on C4 equatorial; C9 on C8 equatorial; C11 on C12 equatorial	6.6
5	O1-C2-O3-C4 1°; C2-O3-C4-N5 -61°; O1-C2-C13-C14 173°; O3 on C4 equatorial; C9 on C8 equatorial; C11 on C12 equatorial; hydrogen bond N5-H···O1 2.21 Å	9.4

O=C(O[C@H]1NCC[C@@H]2CCC[C@H]21)c1cccnn1:

conformer	shape	relative energy (kJ/mol)
1	O1-C2-O3-C4 2°; C2-O3-C4-N5 141°; O1-C2-C13-C14 3°; O3 on C4 axial; C9 on C8 equatorial; C11 on C12 equatorial	0.0
2	O1-C2-O3-C4 0°; C2-O3-C4-N5 70°; O1-C2-C13-C14 -172°; O3 on C4 axial; C9 on C8 equatorial; C11 on C12 equatorial	2.7
3	O1-C2-O3-C4 1°; C2-O3-C4-N5 141°; O1-C2-C13-C14 -177°; O3 on C4 axial; C9 on C8 equatorial; C11 on C12 equatorial	9.9
4	O1-C2-O3-C4 161°; C2-O3-C4-N5 103°; O1-C2-C13-C14 -28°; O3 on C4 axial; C9 on C8 equatorial; C11 on C12 equatorial; hydrogen bond N5-H···N18 2.27 Å	16.8

O=C(O[C@H]1NCC[C@@H]2CCC[C@@H]21)c1cccnn1:

conformer	shape	relative energy (kJ/mol)
1	O1-C2-O3-C4 -2°; C2-O3-C4-N5 151°; O1-C2-C13-C14 -11°; O3 on C4 axial; C9 on C8 equatorial; C11 on C12 axial	0.0
2	O1-C2-O3-C4 7°; C2-O3-C4-N5 89°; O1-C2-C13-C14 -2°; O3 on C4 equatorial; C9 on C8 axial; C11 on C12 equatorial	1.4
3	O1-C2-O3-C4 6°; C2-O3-C4-N5 88°; O1-C2-C13-C14 -6°; O3 on C4 equatorial; C9 on C8 axial; C11 on C12 equatorial	2.3
4	O1-C2-O3-C4 0°; C2-O3-C4-N5 153°; O1-C2-C13-C14 -173°; O3 on C4 axial; C9 on C8 equatorial; C11 on C12 axial	7.0
5	O1-C2-O3-C4 0°; C2-O3-C4-N5 -59°; O1-C2-C13-C14 172°; O3 on C4 equatorial; C9 on C8 axial; C11 on C12 equatorial; hydrogen bond N5-H···O1 2.22 Å	12.1